Computed heats of reaction (gas phase, 298.15 K, machine-learned potential, ±0.6 kcal/mol)

reaction	type	ΔH (kcal/mol)	Gibbs energy of reaction (kcal/mol)
CC(C)COC(=O)C(N)C1CC1 + chlorine (ClCl) = CC(CCl)COC(=O)C(N)C1CC1 + hydrogen chloride (Cl)	chlorination of a saturated carbon	-28.1	-27.3
CC(C)COC(=O)C(N)C1CC1 + water (O) = CC(C)CO + NC(C(=O)O)C1CC1	hydrolysis of the C(=O)-O bond	5.1	3.6
CC(C)COC(=O)C(N)C1CC1 + hydrogen ([H][H]) = CCCC(N)C(=O)OCC(C)C	opening of the three-membered ring with hydrogen	-36.2	-28.6
CC(C)COC(=O)C(N)C1CC1 + chlorine (ClCl) = CC(C)COC(=O)C(N)(Cl)C1CC1 + hydrogen chloride (Cl)	chlorination of a saturated carbon	-33.8	-32.3
CC(C)COC(=O)C(N)CO + water (O) = CC(C)CO + NC(CO)C(=O)O	hydrolysis of the C(=O)-O bond	5.0	3.8
CC(C)COC(=O)C(N)CO + chlorine (ClCl) = CC(C)(Cl)COC(=O)C(N)CO + hydrogen chloride (Cl)	chlorination of a saturated carbon	-31.8	-30.5
CC(C)COC(=O)C(N)CO + chlorine (ClCl) = CC(C)COC(=O)C(N)(Cl)CO + hydrogen chloride (Cl)	chlorination of a saturated carbon	-32.5	-31.1
CC(C)COC(=O)C(N)CO + methane (C) = CC(C)COC(=O)CN + ethanol (CCO)	exchange of groups with methane	7.2	4.2
CC(C)COC(=O)C(N)Cc1ccccc1 + methane (C) = CC(=O)OCC(C)C + NCCc1ccccc1	exchange of groups with methane	5.8	1.4
CC(C)COC(=O)C(N)Cc1ccccc1 + chlorine (ClCl) = CC(C)COC(=O)C(N)Cc1ccc(Cl)cc1 + hydrogen chloride (Cl)	chlorination of the aromatic ring	-29.8	-29.1
CC(C)COC(=O)C(N)Cc1ccccc1 + nitric acid (O[N+](=O)[O-]) = CC(C)COC(=O)C(N)Cc1ccc([N+](=O)[O-])cc1 + water (O)	nitration of the aromatic ring with nitric acid	-30.8	-29.7
CC(C)COC(=O)C(N)Cc1ccccc1 + nitric acid (O[N+](=O)[O-]) = CC(C)COC(=O)C(N)Cc1ccccc1[N+](=O)[O-] + water (O)	nitration of the aromatic ring with nitric acid	-26.9	-25.1
CC(C)COC(=O)C(N)F + methane (C) = ethane (CC) + CCCOC(=O)C(N)F	exchange of groups with methane	4.4	3.3
CC(C)COC(=O)C(N)F + chlorine (ClCl) = CC(C)(Cl)COC(=O)C(N)F + hydrogen chloride (Cl)	chlorination of a saturated carbon	-31.8	-30.5
CC(C)COC(=O)C(N)F + chlorine (ClCl) = CC(CCl)COC(=O)C(N)F + hydrogen chloride (Cl)	chlorination of a saturated carbon	-28.1	-27.0
CC(C)COC(=O)C(N)F + methane (C) = CC(C)COC=O + CC(N)F	exchange of groups with methane	2.8	0.7
CC(C)COC(=O)C(N)O + methane (C) = isobutane (CC(C)C) + COC(=O)C(N)O	exchange of groups with methane	5.9	4.2
CC(C)COC(=O)C(N)O + chlorine (ClCl) = CC(C)C(Cl)OC(=O)C(N)O + hydrogen chloride (Cl)	chlorination of a saturated carbon	-29.9	-29.2
CC(C)COC(=O)C(N)O = CC(C)COC(=O)C(N)=O + hydrogen ([H][H])	loss of hydrogen from the alcohol	4.6	-4.3
CC(C)COC(=O)C(N)O + water (O) = CC(C)CO + NC(O)C(=O)O	hydrolysis of the C(=O)-O bond	4.6	3.4
CC(C)COC(=O)C(N)S + methane (C) = propane (CCC) + CCOC(=O)C(N)S	exchange of groups with methane	4.5	2.5
CC(C)COC(=O)C(N)S + chlorine (ClCl) = CC(CCl)COC(=O)C(N)S + hydrogen chloride (Cl)	chlorination of a saturated carbon	-27.0	-26.0
CC(C)COC(=O)C(N)S + methane (C) = CC(=O)OCC(C)C + NCS	exchange of groups with methane	3.5	0.4
CC(C)COC(=O)C(N)S + chlorine (ClCl) = CC(C)(Cl)COC(=O)C(N)S + hydrogen chloride (Cl)	chlorination of a saturated carbon	-32.7	-31.3
CC(N)C(=O)OCBr + methane (C) = ethane (CC) + NCC(=O)OCBr	exchange of groups with methane	5.3	4.0
CC(N)C(=O)OCBr + ammonia (N) = CC(N)C(=O)OCN + hydrogen bromide (Br)	exchange of bromine for amino	-2.6	-1.6
CC(N)C(=O)OCBr + water (O) = alanine (CC(N)C(=O)O) + OCBr	hydrolysis of the C(=O)-O bond	1.1	-0.4
CC(N)C(=O)OCBr + chlorine (ClCl) = CC(N)C(=O)OC(Cl)Br + hydrogen chloride (Cl)	chlorination of a saturated carbon	-24.6	-24.1
CC(N)C(=O)OCC#N + chlorine (ClCl) = CC(N)C(=O)OC(Cl)C#N + hydrogen chloride (Cl)	chlorination of a saturated carbon	-24.2	-23.7
CC(N)C(=O)OCC#N + chlorine (ClCl) = N#CCOC(=O)C(N)CCl + hydrogen chloride (Cl)	chlorination of a saturated carbon	-27.9	-27.1
CC(N)C(=O)OCC#N + methane (C) = acetonitrile (CC#N) + COC(=O)C(C)N	exchange of groups with methane	-2.7	-4.0
CC(N)C(=O)OCC#N + water (O) = CC(N)C(=O)OCC(N)=O	addition of water to the C≡N bond	-22.3	-10.1
CC(N)C(=O)OCC1CC1 + water (O) = alanine (CC(N)C(=O)O) + hydroxymethylcyclopropane (OCC1CC1)	hydrolysis of the C(=O)-O bond	4.5	2.8
CC(N)C(=O)OCC1CC1 + methane (C) = CC(=O)OCC1CC1 + ethylamine (CCN)	exchange of groups with methane	5.2	2.5
CC(N)C(=O)OCC1CC1 + chlorine (ClCl) = CC(N)C(=O)OCC1(Cl)CC1 + hydrogen chloride (Cl)	chlorination of a saturated carbon	-28.5	-27.9
CC(N)C(=O)OCC1CC1 + methane (C) = CC(C)N + O=COCC1CC1	exchange of groups with methane	8.9	7.1
CC(N)C(=O)OCCO + water (O) = alanine (CC(N)C(=O)O) + ethylene glycol (OCCO)	hydrolysis of the C(=O)-O bond	3.9	2.0
CC(N)C(=O)OCCO = CC(N)C(=O)OCC=O + hydrogen ([H][H])	loss of hydrogen from the alcohol	19.7	10.8
CC(N)C(=O)OCCO + methane (C) = CC(=O)OCCO + ethylamine (CCN)	exchange of groups with methane	4.9	2.2
CC(N)C(=O)OCCO + chlorine (ClCl) = NC(CCl)C(=O)OCCO + hydrogen chloride (Cl)	chlorination of a saturated carbon	-28.0	-27.6
CC(N)C(=O)OCO = CC(N)C(=O)OC=O + hydrogen ([H][H])	loss of hydrogen from the alcohol	14.9	5.3
CC(N)C(=O)OCO + water (O) = alanine (CC(N)C(=O)O) + OCO	hydrolysis of the C(=O)-O bond	3.5	2.2
CC(N)C(=O)OCO + chlorine (ClCl) = NC(CCl)C(=O)OCO + hydrogen chloride (Cl)	chlorination of a saturated carbon	-27.9	-27.1
CC(N)C(=O)OCO + methane (C) = ethane (CC) + NCC(=O)OCO	exchange of groups with methane	5.1	3.9
CC(N)C(=O)OCS + chlorine (ClCl) = CC(N)C(=O)OC(S)Cl + hydrogen chloride (Cl)	chlorination of a saturated carbon	-25.6	-25.3
CC(N)C(=O)OCS + water (O) = alanine (CC(N)C(=O)O) + OCS	hydrolysis of the C(=O)-O bond	3.2	1.5
CC(N)C(=O)OCS + chlorine (ClCl) = CC(N)(Cl)C(=O)OCS + hydrogen chloride (Cl)	chlorination of a saturated carbon	-32.6	-31.4
CC(N)C(=O)OCS + methane (C) = CC(=O)OCS + ethylamine (CCN)	exchange of groups with methane	4.8	2.2